# Calculated conformers (gas phase, atoms numbered as in the SMILES, hydrogens last, ±0.1 kcal/mol)

## C[Si](C)(C)C#Cc1ncc(NC[C@@H]2Cc3nc[nH]c3N2)nn1

conformer: shape, relative energy (kcal/mol)
1: C9-C10-N11-C12 -156°; C10-N11-C12-C13 73°; N11-C12-C13-C14 49°; hydrogen bond N20-H···N21 2.24 Å, 0.00
2: C9-C10-N11-C12 -156°; C10-N11-C12-C13 72°; N11-C12-C13-C14 49°; hydrogen bond N20-H···N21 2.24 Å, 0.00
3: C9-C10-N11-C12 -168°; C10-N11-C12-C13 73°; N11-C12-C13-C14 175°, 1.31
4: C9-C10-N11-C12 168°; C10-N11-C12-C13 171°; N11-C12-C13-C14 172°, 1.74
5: C9-C10-N11-C12 33°; C10-N11-C12-C13 70°; N11-C12-C13-C14 55°, 2.51

## C[Si](C)(C)/C(=C/[C@@H]1N[C@@H]2CCNCCC[C@H]2O1)c1cnoc1

1: C1-Si2-C5-C6 0°; C5-C6-C7-N8 -93°; Si2-C5-C18-C19 -135°, 0.00
2: C1-Si2-C5-C6 119°; C5-C6-C7-N8 -151°; Si2-C5-C18-C19 132°, 0.49
3: C1-Si2-C5-C6 -8°; C5-C6-C7-N8 -89°; Si2-C5-C18-C19 38°, 0.72
4: C1-Si2-C5-C6 -112°; C5-C6-C7-N8 -155°; Si2-C5-C18-C19 -43°, 2.77

## C[Si](C)(C)/C(=C/[C@@H]1N[C@H]2CCNCCC[C@@H]2O1)c1cnoc1

1: C1-Si2-C5-C6 -131°; C5-C6-C7-N8 -88°; Si2-C5-C18-C19 38°, 0.00
2: C1-Si2-C5-C6 2°; C5-C6-C7-N8 -155°; Si2-C5-C18-C19 135°, 1.19
3: C1-Si2-C5-C6 2°; C5-C6-C7-N8 -154°; Si2-C5-C18-C19 -47°, 1.21
4: C1-Si2-C5-C6 122°; C5-C6-C7-N8 -150°; Si2-C5-C18-C19 134°, 1.37
5: C1-Si2-C5-C6 -128°; C5-C6-C7-N8 -92°; Si2-C5-C18-C19 46°, 2.01

## C[Si](C)(C)/C(=C\[C@@H]1N[C@@H]2CCNCCC[C@@H]2O1)c1cnoc1

1: C1-Si2-C5-C6 93°; C5-C6-C7-N8 -61°; Si2-C5-C18-C19 48°, 0.00
2: C1-Si2-C5-C6 178°; C5-C6-C7-N8 123°; Si2-C5-C18-C19 63°, 2.04
3: C1-Si2-C5-C6 -26°; C5-C6-C7-N8 -146°; Si2-C5-C18-C19 48°, 5.14
4: C1-Si2-C5-C6 151°; C5-C6-C7-N8 -177°; Si2-C5-C18-C19 64°, 5.28

## C[Si](C)(C)/C(=C/C[C@@](O)(Cl)[C@H](O)c1cccnc1)c1nnco1

1: C1-Si2-C5-C6 11°; C5-C6-C7-C8 116°; C6-C7-C8-O9 53°; C7-C8-O9-H36 -180°; C7-C8-C11-O12 -63°; hydrogen bond O12-H···N20 1.89 Å, 0.00
2: C1-Si2-C5-C6 15°; C5-C6-C7-C8 141°; C6-C7-C8-O9 50°; C7-C8-O9-H36 -169°; C7-C8-C11-O12 175°; hydrogen bond O9-H···O12 2.16 Å, 1.15
3: C1-Si2-C5-C6 128°; C5-C6-C7-C8 99°; C6-C7-C8-O9 -81°; C7-C8-O9-H36 14°; C7-C8-C11-O12 -56°; hydrogen bond O9-H···N20 1.82 Å, 3.57
4: C1-Si2-C5-C6 -140°; C5-C6-C7-C8 90°; C6-C7-C8-O9 -167°; C7-C8-O9-H36 53°; C7-C8-C11-O12 69°; hydrogen bond O12-H···O9 2.11 Å, 4.90
5: C1-Si2-C5-C6 -3°; C5-C6-C7-C8 124°; C6-C7-C8-O9 63°; C7-C8-O9-H36 -138°; C7-C8-C11-O12 90°, 5.31

## C[Si](C)(C)/C(=C\C[C@@](O)(Cl)[C@@H](O)c1cccnc1)c1nnco1

1: C1-Si2-C5-C6 116°; C5-C6-C7-C8 145°; C6-C7-C8-O9 60°; C7-C8-O9-H36 -165°; C7-C8-C11-O12 175°; hydrogen bond O9-H···O12 2.14 Å, 0.00
2: C1-Si2-C5-C6 -23°; C5-C6-C7-C8 -138°; C6-C7-C8-O9 -179°; C7-C8-O9-H36 -169°; C7-C8-C11-O12 170°; hydrogen bond O9-H···O12 2.07 Å, 1.79
3: C1-Si2-C5-C6 121°; C5-C6-C7-C8 148°; C6-C7-C8-O9 -50°; C7-C8-O9-H36 -166°; C7-C8-C11-O12 177°; hydrogen bond O9-H···O12 2.20 Å, 2.09
4: C1-Si2-C5-C6 -5°; C5-C6-C7-C8 139°; C6-C7-C8-O9 50°; C7-C8-O9-H36 48°; C7-C8-C11-O12 -62°, 2.79